Proton affinities, calculated (gas phase, 298.15 K, ±2 kJ/mol):

CN=C(CN)CC(F)F:

ion formed,atom,proton affinity (kJ/mol)
C[NH+]=C(CN)CC(F)F,N,984
CN=C(C[NH3+])CC(F)F,N,952

CN=C(CNC(C)=O)B(O)O:

ion formed,atom,proton affinity (kJ/mol)
C[NH+]=C(CNC(C)=O)B(O)O,N,973
CN=C(CNC(C)=[OH+])B(O)O,O,919

CN=C(CO)CC#N:

ion formed,atom,proton affinity (kJ/mol)
C[NH+]=C(CO)CC#N,N,920
CN=C(CO)CC#[NH+],N,818

CN=C(CO)CC(=O)O:

ion formed,atom,proton affinity (kJ/mol)
C[NH+]=C(CO)CC(=O)O,N,958

CN=C(CO)CC(C)(C)C:

ion formed,atom,proton affinity (kJ/mol)
C[NH+]=C(CO)CC(C)(C)C,N,980

CN=C(CO)CS(C)(=O)=O:

ion formed,atom,proton affinity (kJ/mol)
C[NH+]=C(CO)CS(C)(=O)=O,N,946

CN=C(CO)c1ccco1:

ion formed,atom,proton affinity (kJ/mol)
C[NH+]=C(CO)c1ccco1,N,979

CN=C(COC(C)=O)C(F)F:

ion formed,atom,proton affinity (kJ/mol)
C[NH+]=C(COC(C)=O)C(F)F,N,920